Reaction energies, computed (gas phase, 298.15 K, machine-learned potential, ±3 kJ/mol)

reaction	ΔH (kJ/mol)	ΔG (kJ/mol)
COCC(C(=O)NCC(C)=O)C(C)C + methanol (CO) -> COCC(C(=O)NCC(C)(O)OC)C(C)C	-49	11
COOCc1ccc(N)cc1 + chlorine (ClCl) -> COOCc1ccc(N)c(Cl)c1 + hydrogen chloride (Cl)	-128	-124
C#CC(N)C(=O)OCC=O + hydrogen peroxide (OO) -> C#CC(N)C(=O)OCC(=O)O + water (O)	-369	-363
COc1ccc(-c2cc(CF)[nH]n2)cc1 + nitric acid (O[N+](=O)[O-]) -> COc1ccc(-c2cc(CF)[nH]n2)c([N+](=O)[O-])c1 + water (O)	-108	-102
CC(=O)OC1COC(F)C1 + methane (C) -> ethane (CC) + O=COC1COC(F)C1	43	42
C#CCC=CC(=O)OCNC(C)=O + hydrogen bromide (Br) -> C#CCC(Br)CC(=O)OCNC(C)=O	-65	-18